Geometry and vibrations, calculated (isolated molecules, Å, at the energy minimum):

**CS[C@H]1CN(C=O)CO1, C5H9NO2S**

Harmonic vibrations (cm^-1): 31, 74, 140, 156, 178, 207, 240, 321, 343, 414, 542, 671, 737, 746, 815, 899, 946, 975, 982, 999, 1026, 1054, 1104, 1132, 1200, 1215, 1250, 1283, 1326, 1345, 1359, 1399, 1409, 1448, 1475, 1494, 1517, 1543, 1749, 2994, 3051, 3052, 3055, 3113, 3121, 3126, 3142, 3158
Zero-point energy: 90.9 kcal/mol
Entropy at 298.15 K (vibrations below 60 cm^-1 counted as 60): 404.4 J/(mol K)
Rotational constants (GHz): 2.704, 0.883, 0.851

18
CS[C@H]1CN(C=O)CO1 C5H9NO2S
O -1.4904 0.3231 -3.0696
H 2.1704 0.7999 2.5872
H 0.7417 0.1354 -1.7215
H 0.2242 -0.8933 1.9048
C -1.8541 0.0829 -1.9368
H 2.6603 0.7314 0.8741
H 0.5315 -1.6288 -1.9185
C -1.3634 -0.6221 0.3967
C 0.0410 -0.4055 0.9510
S 0.3581 1.3719 1.1036
H 2.4509 2.2982 1.6817
H -2.8424 0.3697 -1.5496
C 0.3272 -0.7730 -1.2806
O 0.8689 -1.0427 -0.0019
C 2.0828 1.2781 1.6142
H -1.7420 -1.5957 0.7080
N -1.0978 -0.5839 -1.0321
H -2.0670 0.1543 0.6894

**C[C@H]1C[C@H](C2CC2)CCC1=O, C10H16O**

Harmonic vibrations (cm^-1): 64, 68, 116, 159, 212, 216, 278, 283, 323, 355, 369, 445, 506, 562, 625, 694, 739, 772, 827, 833, 847, 886, 894, 940, 960, 972, 983, 1029, 1048, 1070, 1075, 1076, 1111, 1138, 1152, 1156, 1169, 1189, 1203, 1230, 1250, 1280, 1310, 1313, 1340, 1355, 1355, 1379, 1402, 1418, 1445, 1474, 1482, 1488, 1496, 1501, 1504, 1519, 1769, 3010, 3015, 3024, 3035, 3040, 3045, 3072, 3084, 3119, 3120, 3133, 3138, 3143, 3157, 3225, 3238
Zero-point energy: 151.9 kcal/mol
Entropy at 298.15 K (vibrations below 60 cm^-1 counted as 60): 425.2 J/(mol K)
Rotational constants (GHz): 2.023, 0.745, 0.612

27
C[C@H]1C[C@H](C2CC2)CCC1=O C10H16O
C 1.0460 -1.0376 -0.7882
H 0.2260 2.3266 1.1545
H 0.8081 1.7567 -1.1827
H -0.4974 -1.8511 0.4788
H 0.3398 -0.7793 -1.5855
H 2.4092 -2.6385 -0.3189
C 2.0530 0.0959 -0.7287
H -3.4862 -0.2628 -0.6034
C 0.6889 1.3628 0.9384
H 2.2490 -2.3293 -2.0391
C -0.3764 0.2658 0.8983
H 0.9460 -3.1532 -1.1681
H 2.2898 2.1656 -0.3108
H 1.3883 1.1506 1.7507
H -1.2720 0.7634 -1.0643
C 0.2672 -1.0737 0.5363
H -2.5722 1.7899 1.5341
C -1.5221 0.6158 -0.0216
C -2.8694 0.0083 0.2395
H -0.8005 0.1717 1.9034
C -2.6370 1.4732 0.5028
H -2.9575 -0.6445 1.0965
H -3.0977 2.1862 -0.1634
H 0.9617 -1.3655 1.3302
C 1.7003 -2.3698 -1.1009
C 1.4759 1.4466 -0.3747
O 3.2392 -0.0738 -0.9133